**Reaction energies (computed, isolated molecules, 298.15 K, from a machine-learned potential, ±0.8 kcal/mol)**

reaction: type | reaction enthalpy (kcal/mol) | Gibbs energy of reaction (kcal/mol)
CS(=O)(=O)Cc1ccc(C#N)cc1 + nitric acid, O[N+](=O)[O-] = CS(=O)(=O)Cc1ccc(C#N)c([N+](=O)[O-])c1 + water, O: nitration of the aromatic ring with nitric acid | -22.9 | -21.3
CS(=O)(=O)Cc1ccc(C#N)cc1 + nitric acid, O[N+](=O)[O-] = CS(=O)(=O)Cc1ccc(C#N)cc1[N+](=O)[O-] + water, O: nitration of the aromatic ring with nitric acid | -24.9 | -23.0
CS(=O)(=O)Cc1ccc(C#N)cc1 + chlorine, ClCl = CS(=O)(=O)Cc1ccc(C#N)c(Cl)c1 + hydrogen chloride, Cl: chlorination of the aromatic ring | -27.0 | -26.3
CS(=O)(=O)Cc1ccc(C#N)cc1 + water, O = CS(=O)(=O)Cc1ccc(C(N)=O)cc1: addition of water to the C≡N bond | -18.2 | -6.8
NCN=CCCc1ccccc1 + methane, C = C=NCN + CCCc1ccccc1: exchange of groups with methane | 8.5 | 5.8
NCN=CCCc1ccccc1 + chlorine, ClCl = NCN=CCC(Cl)c1ccccc1 + hydrogen chloride, Cl: chlorination of a saturated carbon | -29.8 | -29.2
NCN=CCCc1ccccc1 + chlorine, ClCl = NCN=CCCc1cccc(Cl)c1 + hydrogen chloride, Cl: chlorination of the aromatic ring | -30.2 | -29.4
NCN=CCCc1ccccc1 + nitric acid, O[N+](=O)[O-] = NCN=CCCc1cccc([N+](=O)[O-])c1 + water, O: nitration of the aromatic ring with nitric acid | -30.3 | -28.2
CC(C)C1CCN(Cl)CC1 + chlorine, ClCl = CC(C)C1CCN(Cl)C(Cl)C1 + hydrogen chloride, Cl: chlorination of a saturated carbon | -32.9 | -32.1
CC(C)C1CCN(Cl)CC1 + chlorine, ClCl = CC(C)C1(Cl)CCN(Cl)CC1 + hydrogen chloride, Cl: chlorination of a saturated carbon | -33.1 | -31.9
CC(C)C1CCN(Cl)CC1 + methane, C = ethane, CC + CCC1CCN(Cl)CC1: exchange of groups with methane | 3.3 | 2.2